**Enthalpies of isomers, computed (isolated molecules, 298.15 K, machine-learned potential, ±1 kJ/mol)**

**C8H15NO**

isomer	ΔH relative to the lowest isomer listed (kJ/mol)
CC(C)CC(=O)/C=C\CN	8
CC(C)CC(=O)/C=C/CN	0

**C9H15NO2**

isomer	ΔH relative to the lowest isomer listed (kJ/mol)
NC[C@H](O)/C=C\C(=O)C1CCC1	3
NC[C@H](O)/C=C/C(=O)C1CCC1	0

**C9H15ClO**

isomer	ΔH relative to the lowest isomer listed (kJ/mol)
OCC[C@H]1CCC=C[C@H]1CCl	6
OCC[C@H]1CCC=C[C@@H]1CCl	0

**C13H24O**

isomer	ΔH relative to the lowest isomer listed (kJ/mol)
CC(=O)C[C@H](C)[C@@H]1CCC[C@H](C)CC1	2
CC(=O)C[C@H](C)[C@H]1CCC[C@@H](C)CC1	1
CC(=O)C[C@H](C)[C@H]1CCC[C@H](C)CC1	1
CC(=O)C[C@H](C)[C@@H]1CCC[C@@H](C)CC1	0

**C11H14O2S**

isomer	ΔH relative to the lowest isomer listed (kJ/mol)
Cc1ccc(/C=C(/O)C[S@](C)=O)cc1	8
Cc1ccc(/C=C(\O)C[S@](C)=O)cc1	0

**C13H24N2**

isomer	ΔH relative to the lowest isomer listed (kJ/mol)
C1C[C@H](CN[C@H]2CC[C@H]3CC[C@@H]3C2)CN1	23
C1C[C@H](CN[C@H]2CC[C@@H]3CC[C@H]3C2)CN1	21
C1C[C@H](CN[C@@H]2CC[C@H]3CC[C@@H]3C2)CN1	18
C1C[C@H](CN[C@H]2CC[C@@H]3CC[C@@H]3C2)CN1	0